Bond lengths and angles (computed, gas phase, atoms numbered as in the SMILES, hydrogens last)

**C[S@](=O)C(=O)CCC(=O)Cl**

bond: length (Å)
- C1-S2: 1.803
- S2=O3: 1.482
- S2-C4: 1.853
- C4=O5: 1.200
- C4-C6: 1.504
- C6-C7: 1.516
- C7-C8: 1.504
- C8=O9: 1.187
- C8-Cl10: 1.775

angle: value (degrees)
- C1-S2-O3: 108.0
- C1-S2-C4: 92.1
- O3-S2-C4: 107.3
- S2-C4-O5: 119.5
- S2-C4-C6: 114.4
- O5-C4-C6: 126.1
- C4-C6-C7: 111.0
- C6-C7-C8: 110.9
- C7-C8-O9: 126.6
- C7-C8-Cl10: 112.5
- O9-C8-Cl10: 120.9

**C[S@](=O)C(=O)CCC(=O)[Si](C)(C)C**

bond: length (Å)
- C1-S2: 1.795
- S2=O3: 1.493
- S2-C4: 1.873
- C4=O5: 1.199
- C4-C6: 1.510
- C6-C7: 1.526
- C7-C8: 1.515
- C8=O9: 1.226
- C8-Si10: 1.921
- Si10-C11: 1.863
- Si10-C12: 1.858
- Si10-C13: 1.869

angle: value (degrees)
- C1-S2-O3: 107.8
- C1-S2-C4: 95.1
- O3-S2-C4: 111.9
- S2-C4-O5: 115.5
- S2-C4-C6: 118.9
- O5-C4-C6: 124.6
- C4-C6-C7: 116.0
- C6-C7-C8: 111.6
- C7-C8-O9: 118.7
- C7-C8-Si10: 121.9
- O9-C8-Si10: 119.4
- C8-Si10-C11: 109.4
- C8-Si10-C12: 106.3
- C8-Si10-C13: 106.4